# Isomers (calculated, gas phase, 298.15 K, ±2 kJ/mol)

## C7H11F3O

isomer: ΔH relative to the lowest isomer listed (kJ/mol)
- COC[C@@H]1CC[C@H]1C(F)(F)F: 141
- CO[C@@H]1CCC[C@H]1C(F)(F)F: 61
- O=CCCCCCC(F)(F)F: 41
- OC[C@@H]1CC[C@H](C(F)(F)F)C1: 27
- OC[C@@H]1CCC[C@H]1C(F)(F)F: 27
- CC(=O)C(C)(C)CC(F)(F)F: 11
- CC(=O)[C@@H](C)CCC(F)(F)F: 7
- O[C@@H]1CCCC[C@H]1C(F)(F)F: 0

## C13H17BN2O6S

- O=C(O)c1scc(/C(=N/O)NC[C@@]23CCO[C@@H]2CC3)c1B(O)O: 163
- CS(=O)(=O)[C@@H](CO)c1cc(CCO)c2ncncc2c1B(O)O: 19
- CS(=O)(=O)[C@@H]1CC[C@H](COc2cc3nc[nH]c3cc2B(O)O)O1: 0

## C10H16N2O

- C#C[C@@H](C)[C@@H]1CN[C@H](NC(C)=O)C1: 91
- CC(C)(C)c1c(N)ccnc1CO: 0

## C6H8F2NOP

- CP(C)C(F)(F)c1cnoc1: 15
- CP(C)c1cc(C(F)F)no1: 0